Calculated positions (Å), displacements from the relaxed shape (Å), forces (eV/Å, ±0.009) and work on the way back, half of force times distance (eV), distorted molecules. Atoms in the order of the SMILES, hydrogens last

COCCOCOC[S@@](C)=O

atom	x (Å)	y (Å)	z (Å)	dx (Å)	dy (Å)	dz (Å)	Fx (eV/Å)	Fy (eV/Å)	Fz (eV/Å)	work (eV)
C1	-1.555	-2.812	-3.389	0.030	0.001	0.017	-3.633	-0.703	0.141	0.054
O2	-1.613	-2.202	-2.114	-0.044	0.027	0.012	0.747	-1.014	-0.420	0.033
C3	-1.336	-0.838	-2.201	0.013	0.005	-0.005	-0.644	0.300	-0.635	0.002
C4	-1.225	-0.316	-0.836	0.028	-0.031	-0.031	0.382	1.885	0.423	0.030
O5	-0.020	-0.711	-0.241	0.006	-0.006	-0.012	0.058	0.352	0.597	0.004
C6	0.050	-0.319	1.113	-0.035	0.062	-0.002	0.469	-3.741	0.770	0.125
O7	0.191	1.024	1.344	0.003	-0.001	0.028	-1.353	0.412	0.220	-0.001
C8	1.383	1.520	0.954	-0.035	-0.027	0.046	2.567	0.768	-2.402	0.111
S9	2.674	1.527	2.248	0.018	-0.035	-0.002	-0.626	0.926	0.221	0.022
C10	1.684	2.523	3.448	0.007	-0.015	0.057	-2.336	-1.280	-2.975	0.083
O11	2.780	0.156	2.759	0.074	-0.032	-0.049	0.096	-0.716	0.390	-0.005
H12	-2.400	-2.378	-4.001	-0.017	0.011	0.024	0.981	-0.089	0.138	0.007
H13	-1.864	-3.897	-3.350	-0.102	-0.020	-0.074	0.781	1.067	0.491	0.069
H14	-0.638	-2.683	-3.871	-0.009	-0.016	0.047	1.507	0.176	-0.684	0.024
H15	-2.186	-0.340	-2.675	-0.009	0.011	0.049	-0.149	0.151	-0.154	0.002
H16	-0.461	-0.556	-2.799	-0.039	0.072	-0.058	0.185	-0.498	0.083	0.024
H17	-2.062	-0.605	-0.242	0.027	0.046	-0.040	-0.711	-0.631	0.508	0.034
H18	-1.272	0.789	-0.847	0.028	-0.018	-0.004	0.059	-0.235	-0.253	-0.003
H19	-0.875	-0.683	1.674	-0.068	-0.012	0.003	1.062	0.719	-0.719	0.042
H20	0.956	-0.910	1.470	-0.016	-0.030	-0.025	-1.148	0.949	-0.125	0.003
H21	1.274	2.602	0.673	-0.012	0.020	0.083	0.077	-0.929	0.059	0.007
H22	1.885	0.929	0.046	0.027	-0.037	-0.051	-1.185	1.191	1.825	0.085
H23	0.635	2.092	3.545	-0.085	0.049	0.011	1.545	0.386	0.119	0.056
H24	1.621	3.501	3.017	0.072	-0.041	0.026	-0.130	0.686	-0.349	0.023
H25	2.232	2.592	4.296	-0.005	0.017	-0.027	1.399	-0.134	2.731	0.042

Sum of the work: 0.872 eV. Energy above the relaxed shape: 0.867 eV

CN(/C=C\[Si](C)(C)C)CCCl

atom	x (Å)	y (Å)	z (Å)	dx (Å)	dy (Å)	dz (Å)	Fx (eV/Å)	Fy (eV/Å)	Fz (eV/Å)	work (eV)
C1	-0.326	1.031	-1.462	-0.008	0.037	-0.010	0.330	-1.581	-0.116	0.030
N2	-0.084	-0.377	-1.791	0.032	0.015	0.002	-0.513	0.872	-1.364	0.003
C3	0.040	-1.313	-0.852	-0.016	0.015	-0.051	0.266	-1.599	3.452	0.102
C4	-0.097	-1.231	0.553	-0.012	-0.003	0.012	0.070	0.188	-2.305	0.015
Si5	-0.562	0.033	1.832	-0.033	-0.012	0.010	1.206	-0.404	-0.258	0.019
C6	-0.241	-0.850	3.433	-0.021	-0.032	-0.019	1.375	1.624	0.833	0.048
C7	-2.325	0.498	1.795	0.015	-0.028	0.029	-1.521	0.858	-1.018	0.038
C8	0.511	1.577	1.823	-0.003	-0.026	0.010	-0.395	0.727	0.537	0.006
C9	0.514	-0.656	-3.107	0.009	0.003	-0.035	-0.572	0.465	1.415	0.027
C10	1.981	-0.348	-3.066	-0.009	-0.020	0.009	0.612	0.507	-0.460	0.010
Cl11	2.679	-0.687	-4.685	-0.009	-0.017	-0.005	0.090	-0.084	0.111	0.000
H12	-0.617	1.524	-2.364	0.008	-0.012	-0.019	-0.059	0.501	-0.455	-0.001
H13	-1.095	1.141	-0.725	0.021	0.065	-0.008	-0.577	-0.181	0.274	0.013
H14	0.566	1.421	-1.034	-0.012	-0.046	0.007	0.789	0.810	0.197	0.023
H15	0.312	-2.327	-1.230	-0.005	-0.030	-0.012	-0.213	0.967	0.073	0.014
H16	0.087	-2.190	1.022	0.018	0.006	0.009	-0.048	-0.173	-0.083	0.001
H17	-0.484	-0.164	4.270	-0.015	0.005	-0.023	-0.017	-0.329	-0.314	-0.003
H18	-0.807	-1.721	3.556	0.015	0.003	0.017	-0.935	-1.353	0.124	0.008
H19	0.823	-1.112	3.590	-0.006	-0.008	0.041	-0.446	0.091	-0.289	0.005
H20	-2.607	1.166	2.614	-0.018	0.012	-0.011	0.087	-0.186	0.111	0.003
H21	-2.993	-0.383	1.812	-0.022	-0.022	0.007	0.321	0.410	-0.007	0.008
H22	-2.576	1.095	0.867	0.031	0.013	0.001	0.203	-0.732	0.800	0.001
H23	0.364	2.129	2.785	-0.017	0.005	0.021	0.282	-0.498	-0.555	0.009
H24	0.249	2.308	1.058	0.007	0.009	0.038	-0.149	-0.097	-0.124	0.003
H25	1.567	1.363	1.680	-0.007	-0.004	-0.028	0.083	-0.134	0.210	0.003
H26	0.363	-1.698	-3.309	-0.009	0.014	0.010	-0.085	-0.495	-0.288	0.005
H27	-0.020	-0.059	-3.828	-0.021	0.015	0.015	0.041	0.137	-0.451	0.003
H28	2.189	0.715	-2.888	0.021	-0.008	-0.021	-0.154	-0.390	0.106	0.001
H29	2.500	-0.961	-2.328	-0.025	-0.026	0.021	-0.070	0.080	-0.158	0.002

Sum of the work: 0.396 eV. Energy above the relaxed shape: 0.401 eV

O=C(C[SiH3])/N=C/C1CCC1

atom	x (Å)	y (Å)	z (Å)	dx (Å)	dy (Å)	dz (Å)	Fx (eV/Å)	Fy (eV/Å)	Fz (eV/Å)	work (eV)
O1	-2.366	-0.594	1.404	0.019	0.006	0.026	0.651	0.257	-0.242	-0.004
C2	-1.596	0.333	1.200	0.041	-0.005	-0.010	-2.291	0.734	1.220	0.055
C3	-1.960	1.766	1.659	-0.014	0.031	0.016	2.023	-0.993	-0.871	0.037
Si4	-2.886	2.660	0.330	0.002	-0.015	0.021	0.605	0.200	-0.741	0.009
N5	-0.433	0.245	0.479	-0.011	0.018	-0.009	1.947	-1.054	-0.406	0.018
C6	0.356	-0.741	0.786	0.026	0.009	-0.022	-2.335	0.821	0.893	0.036
C7	1.572	-1.043	0.094	-0.011	0.018	0.015	1.559	-1.214	-0.855	0.026
C8	1.583	-2.344	-0.834	0.017	0.002	-0.033	-0.514	-0.198	0.885	0.019
C9	2.442	-1.565	-1.853	0.016	0.014	-0.024	-0.339	-0.768	-0.305	0.004
C10	1.942	-0.307	-1.164	-0.016	-0.050	0.015	0.937	3.461	-0.885	0.101
H11	-2.555	1.710	2.534	0.016	0.014	-0.001	-0.498	-0.115	0.876	0.005
H12	-1.001	2.292	1.856	0.025	0.011	0.002	-0.670	-0.096	-0.027	0.009
H13	-2.069	2.701	-0.924	0.018	-0.049	0.002	-0.197	0.055	0.344	0.003
H14	-3.152	4.009	0.804	0.007	-0.030	0.003	-0.102	0.417	0.061	0.007
H15	-4.128	1.990	0.035	0.035	0.001	0.001	-0.560	-0.295	-0.068	0.010
H16	0.038	-1.405	1.614	-0.011	0.018	-0.010	0.290	0.209	-0.294	-0.002
H17	2.418	-1.122	0.796	0.004	-0.007	0.011	-0.274	0.045	-0.136	0.001
H18	0.557	-2.538	-1.160	-0.005	-0.008	0.024	0.213	0.042	-0.206	0.003
H19	1.975	-3.241	-0.362	0.012	0.020	0.007	0.089	-0.080	-0.150	0.001
H20	2.215	-1.751	-2.939	0.013	-0.019	-0.058	0.377	0.357	1.130	0.034
H21	3.499	-1.722	-1.616	0.011	0.031	0.043	-0.145	-0.043	-0.351	0.009
H22	2.680	0.575	-1.070	-0.002	0.029	-0.003	-1.012	-1.351	-0.064	0.018
H23	1.051	0.133	-1.643	-0.010	0.001	0.013	0.245	-0.391	0.196	0.000

Sum of the work: 0.400 eV. Energy above the relaxed shape: 0.403 eV

CC(=O)N/C=C\N(C)CCN

atom	x (Å)	y (Å)	z (Å)	dx (Å)	dy (Å)	dz (Å)	Fx (eV/Å)	Fy (eV/Å)	Fz (eV/Å)	work (eV)
C1	0.291	3.277	1.446	-0.009	0.023	0.001	3.372	-5.188	1.934	0.074
C2	-0.833	2.555	0.998	0.116	-0.037	0.083	-9.510	8.082	0.043	0.699
O3	-2.055	3.098	0.863	-0.035	-0.070	-0.003	3.637	-0.114	1.516	0.062
N4	-0.791	1.457	0.498	-0.012	0.158	-0.005	1.954	-12.480	-4.266	0.987
C5	-1.906	0.515	-0.049	-0.063	-0.025	-0.071	6.748	-1.122	1.025	0.235
C6	-1.662	-0.788	-0.437	0.070	-0.063	-0.036	-1.878	0.735	1.449	0.115
N7	-0.420	-1.569	-0.354	0.094	-0.126	0.076	-1.487	5.721	-2.073	0.509
C8	-0.568	-2.954	-0.624	0.134	-0.082	-0.026	-4.342	1.746	1.790	0.386
C9	0.447	-0.818	-1.419	-0.060	0.087	-0.088	3.102	-0.293	3.481	0.259
C10	1.859	-0.959	-0.732	-0.027	0.027	-0.032	1.672	0.203	-0.994	0.004
N11	1.890	-0.373	0.624	0.030	-0.078	0.032	0.501	1.276	-2.122	0.076
H12	0.216	3.444	2.471	0.062	-0.026	-0.031	-0.116	0.508	1.709	0.037
H13	1.208	2.582	1.287	0.022	-0.052	-0.034	-1.108	1.426	0.275	0.054
H14	0.381	4.110	0.950	-0.055	-0.090	0.022	0.546	4.480	-2.578	0.245
H15	0.106	0.952	0.553	-0.037	0.069	-0.024	-0.337	0.173	-0.035	-0.013
H16	-2.745	1.030	0.003	0.044	-0.028	-0.002	-4.042	1.709	-0.225	0.113
H17	-2.661	-1.266	-0.680	-0.038	-0.021	0.049	1.501	0.022	0.056	0.027
H18	-1.111	-3.087	-1.514	0.016	0.033	0.067	0.179	-0.974	-1.672	0.071
H19	-1.271	-3.264	0.174	0.094	-0.014	-0.002	0.386	-0.367	-0.294	-0.021
H20	0.326	-3.321	-0.386	0.072	0.063	0.118	3.466	-2.452	-0.165	-0.038
H21	0.353	0.322	-1.538	0.080	0.185	-0.005	-0.835	-2.055	0.179	0.224
H22	0.576	-1.377	-2.316	0.078	0.061	-0.025	-0.732	-0.212	-1.071	0.022
H23	2.259	-2.008	-0.685	0.056	0.023	-0.070	-0.877	0.450	-0.259	0.010
H24	2.620	-0.472	-1.404	0.019	0.011	-0.053	-0.657	-0.022	0.749	0.026
H25	2.847	-0.187	0.946	0.050	0.004	-0.011	-0.970	-0.643	0.101	0.026
H26	1.304	-0.967	1.145	-0.041	-0.101	-0.106	-0.175	-0.607	1.446	0.042

Sum of the work: 4.231 eV. Energy above the relaxed shape: 4.290 eV